## Proton affinities (computed, isolated molecules, 298.15 K, from a machine-learned potential, ±0.5 kcal/mol)

### CC(=O)C1CC(CN)OC1=O

{"ion_formed": "CC(=O)C1CC(C[NH3+])OC1=O", "atom": "N", "proton_affinity_kcal_per_mol": 224.8}
{"ion_formed": "CC(=O)C1CC(CN)OC1=[OH+]", "atom": "O", "proton_affinity_kcal_per_mol": 210.3}

### CC(=O)OC(F)CN(C)C

{"ion_formed": "CC(=O)OC(F)C[NH+](C)C", "atom": "N", "proton_affinity_kcal_per_mol": 229.9}